Computed isomers (gas phase, 298.15 K)

C19H34O4 (±1.4 kJ/mol):

{"isomer": "CC(C)(C)[C@H]1CCC[C@H]2[C@@H](C(=O)O)CCC[C@]21OCCCCO", "relative_enthalpy_kj_per_mol": 0.0}
{"isomer": "CC(C)(C)[C@H]1CCC[C@H]2[C@H](C(=O)O)CCC[C@@]21OCCCCO", "relative_enthalpy_kj_per_mol": 32.1}
{"isomer": "CC(C)(C)[C@H]1CCC[C@H]2[C@H](C(=O)O)CCC[C@]21OCCCCO", "relative_enthalpy_kj_per_mol": 40.4}
{"isomer": "CC(C)(C)[C@H]1CCC[C@H]2[C@@H](C(=O)O)CCC[C@@]21OCCCCO", "relative_enthalpy_kj_per_mol": 52.7}

C7H11ClO (±0.8 kJ/mol):

{"isomer": "O=C[C@@H]1CC[C@@H](Cl)CC1", "relative_enthalpy_kj_per_mol": 0.0}
{"isomer": "O=C[C@@H]1CC[C@H](Cl)CC1", "relative_enthalpy_kj_per_mol": 1.0}

C6H9NS (±0.8 kJ/mol):

{"isomer": "CS[C@H]1C[C@H]1CC#N", "relative_enthalpy_kj_per_mol": 0.0}
{"isomer": "CS[C@H]1C[C@@H]1CC#N", "relative_enthalpy_kj_per_mol": 0.7}

C12H13FO (±3 kJ/mol):

{"isomer": "CC(C)(C)c1cc2ccc(F)cc2o1", "relative_enthalpy_kj_per_mol": 0.0}
{"isomer": "O=C1[C@H](Cc2ccccc2)CC[C@H]1F", "relative_enthalpy_kj_per_mol": 12.0}
{"isomer": "C=CCCC(=O)Cc1ccc(F)cc1", "relative_enthalpy_kj_per_mol": 69.4}
{"isomer": "CC[C@H](C=O)/C=C/c1ccc(F)cc1", "relative_enthalpy_kj_per_mol": 77.1}
{"isomer": "O=C(CC1CCC1)c1ccc(F)cc1", "relative_enthalpy_kj_per_mol": 80.8}
{"isomer": "C=CC/C=C(\\O)Cc1ccc(F)cc1", "relative_enthalpy_kj_per_mol": 109.6}
{"isomer": "C=C(C)[C@H](O)/C=C/c1ccc(F)cc1", "relative_enthalpy_kj_per_mol": 112.8}
{"isomer": "CC#CC[C@H](F)c1ccc(OC)cc1", "relative_enthalpy_kj_per_mol": 197.2}

C6H12N2O4S2 (±1 kJ/mol):

{"isomer": "NS(=O)(=O)CS(=O)(=O)[C@H]1CN[C@H]2C[C@@H]12", "relative_enthalpy_kj_per_mol": 0.0}
{"isomer": "NS(=O)(=O)CS(=O)(=O)[C@H]1CN[C@@H]2C[C@@H]21", "relative_enthalpy_kj_per_mol": 3.0}

C7H11NO2 (±0.8 kJ/mol):

{"isomer": "CN(C)[C@H](C=O)/C=C/C=O", "relative_enthalpy_kj_per_mol": 0.0}
{"isomer": "CN(C)[C@H](C=O)/C=C\\C=O", "relative_enthalpy_kj_per_mol": 9.4}

C12H19FN2O5S (±1.3 kJ/mol):

{"isomer": "CC(=O)N[C@H](C(=O)N[C@]1(C=O)C[C@H](F)[C@H](C)C1)S(C)(=O)=O", "relative_enthalpy_kj_per_mol": 0.0}
{"isomer": "CC(=O)N[C@H](C(=O)N[C@]1(C=O)C[C@H](C)[C@@H](F)C1)S(C)(=O)=O", "relative_enthalpy_kj_per_mol": 2.1}
{"isomer": "CC(=O)N[C@H](C(=O)N[C@]1(C=O)C[C@@H](C)[C@H](F)C1)S(C)(=O)=O", "relative_enthalpy_kj_per_mol": 6.0}
{"isomer": "CC(=O)N[C@H](C(=O)N[C@]1(C=O)C[C@H](C)[C@H](F)C1)S(C)(=O)=O", "relative_enthalpy_kj_per_mol": 10.6}

C13H11NO6 (±4 kJ/mol):

{"isomer": "COC(=O)c1ccccc1OCc1ncc(C(=O)O)o1", "relative_enthalpy_kj_per_mol": 0.0}
{"isomer": "C#Cc1c(C(=O)OC(=O)OC)ccc(NC(=O)O)c1C", "relative_enthalpy_kj_per_mol": 3.1}